# Computed tautomeric equilibria (isolated molecules, 298.15 K, ±0.4 kcal/mol)

tautomer A: tautomer B, ΔH (A to B) (kcal/mol), ΔG (A to B) (kcal/mol), B at equilibrium (%)
C=CC(C)(C)C=[N+]([O-])O: C=CC(C)(C)C[N+](=O)[O-], -12.6, -12.5, >99